**Calculated conformers (isolated molecules, atoms numbered as in the SMILES, hydrogens last, machine-learned potential, ±0.1 kcal/mol)**

C=Cc1nc(C)co1:

| conformer | shape | energy above the lowest (kcal/mol) |
| --- | --- | --- |
| 1 | C1-C2-C3-N4 -180° | 0.00 |
| 2 | C1-C2-C3-N4 0° | 0.52 |

CN(C)CC(=O)/C=C/CC(C)(C)C:

| conformer | shape | energy above the lowest (kcal/mol) |
| --- | --- | --- |
| 1 | C1-N2-C4-C5 -176°; N2-C4-C5-O6 -126°; C4-C5-C7-C8 5°; C7-C8-C9-C10 116°; C8-C9-C10-C11 58° | 0.00 |
| 2 | C1-N2-C4-C5 -170°; N2-C4-C5-O6 -139°; C4-C5-C7-C8 -178°; C7-C8-C9-C10 -113°; C8-C9-C10-C11 -178° | 0.14 |
| 3 | C1-N2-C4-C5 -67°; N2-C4-C5-O6 141°; C4-C5-C7-C8 179°; C7-C8-C9-C10 -115°; C8-C9-C10-C11 62° | 0.25 |
| 4 | C1-N2-C4-C5 -176°; N2-C4-C5-O6 -124°; C4-C5-C7-C8 -1°; C7-C8-C9-C10 -115°; C8-C9-C10-C11 -58° | 0.59 |
| 5 | C1-N2-C4-C5 65°; N2-C4-C5-O6 0°; C4-C5-C7-C8 -180°; C7-C8-C9-C10 -115°; C8-C9-C10-C11 -60° | 1.53 |

CN(C)CC(=O)/C=C\CC(C)(C)C:

| conformer | shape | energy above the lowest (kcal/mol) |
| --- | --- | --- |
| 1 | C1-N2-C4-C5 67°; N2-C4-C5-O6 -134°; C4-C5-C7-C8 179°; C7-C8-C9-C10 102°; C8-C9-C10-C11 175° | 0.00 |
| 2 | C1-N2-C4-C5 67°; N2-C4-C5-O6 -142°; C4-C5-C7-C8 -166°; C7-C8-C9-C10 -109°; C8-C9-C10-C11 62° | 0.05 |
| 3 | C1-N2-C4-C5 -171°; N2-C4-C5-O6 -133°; C4-C5-C7-C8 170°; C7-C8-C9-C10 -155°; C8-C9-C10-C11 -63° | 0.99 |
| 4 | C1-N2-C4-C5 -65°; N2-C4-C5-O6 -2°; C4-C5-C7-C8 -174°; C7-C8-C9-C10 -105°; C8-C9-C10-C11 63° | 1.30 |

C=COC(=O)CC(C)=O:

| conformer | shape | energy above the lowest (kcal/mol) |
| --- | --- | --- |
| 1 | C1-C2-O3-C4 179°; C2-O3-C4-O5 -1°; O3-C4-C6-C7 178°; C4-C6-C7-C8 -68° | 0.00 |
| 2 | C1-C2-O3-C4 -179°; C2-O3-C4-O5 0°; O3-C4-C6-C7 -75°; C4-C6-C7-C8 -39° | 0.08 |
| 3 | C1-C2-O3-C4 -176°; C2-O3-C4-O5 0°; O3-C4-C6-C7 -63°; C4-C6-C7-C8 -44° | 0.12 |
| 4 | C1-C2-O3-C4 -179°; C2-O3-C4-O5 -4°; O3-C4-C6-C7 -80°; C4-C6-C7-C8 177° | 0.16 |
| 5 | C1-C2-O3-C4 -178°; C2-O3-C4-O5 1°; O3-C4-C6-C7 -102°; C4-C6-C7-C8 -55° | 0.28 |

O=C(Cc1cccnn1)[C@]1(C(=O)[C@@H]2CCCCSC2)CCO1:

| conformer | shape | energy above the lowest (kcal/mol) |
| --- | --- | --- |
| 1 | O1-C2-C3-C4 -85°; C2-C3-C4-C5 59°; O1-C2-C10-C11 106°; C2-C10-C11-O12 -32°; C10-C11-C13-C14 -92° | 0.00 |
| 2 | O1-C2-C3-C4 -140°; C2-C3-C4-C5 -109°; O1-C2-C10-C11 96°; C2-C10-C11-O12 141°; C10-C11-C13-C14 -63° | 0.50 |
| 3 | O1-C2-C3-C4 9°; C2-C3-C4-C5 -62°; O1-C2-C10-C11 116°; C2-C10-C11-O12 -33°; C10-C11-C13-C14 -86° | 1.61 |
| 4 | O1-C2-C3-C4 85°; C2-C3-C4-C5 -73°; O1-C2-C10-C11 35°; C2-C10-C11-O12 -117°; C10-C11-C13-C14 -119° | 1.73 |
| 5 | O1-C2-C3-C4 -37°; C2-C3-C4-C5 90°; O1-C2-C10-C11 110°; C2-C10-C11-O12 142°; C10-C11-C13-C14 -57° | 2.73 |

Nc1ccc(CSSCc2ccco2)cc1:

| conformer | shape | energy above the lowest (kcal/mol) |
| --- | --- | --- |
| 1 | H17-N1-C2-C3 -156°; C4-C5-C6-S7 -103°; C5-C6-S7-S8 60°; C6-S7-S8-C9 -88°; S7-S8-C9-C10 -57° | 0.00 |
| 2 | H17-N1-C2-C3 -156°; C4-C5-C6-S7 89°; C5-C6-S7-S8 -179°; C6-S7-S8-C9 -89°; S7-S8-C9-C10 55° | 0.25 |
| 3 | H17-N1-C2-C3 27°; C4-C5-C6-S7 78°; C5-C6-S7-S8 59°; C6-S7-S8-C9 90°; S7-S8-C9-C10 -59° | 0.26 |
| 4 | H17-N1-C2-C3 -157°; C4-C5-C6-S7 -97°; C5-C6-S7-S8 175°; C6-S7-S8-C9 -91°; S7-S8-C9-C10 58° | 0.30 |
| 5 | H17-N1-C2-C3 -25°; C4-C5-C6-S7 -77°; C5-C6-S7-S8 -55°; C6-S7-S8-C9 90°; S7-S8-C9-C10 -179° | 0.40 |